Reaction enthalpies from bond strengths (calculated, isolated molecules, 298.15 K, bond dissociation enthalpies in kJ/mol, from a machine-learned potential, ±2 kJ/mol):

NC(=O)COC(=O)c1cccc(C(=O)O)c1 + Br → O=C(O)c1cccc(C(=O)OCBr)c1 + NC=O
Broken: C-C in NC(=O)COC(=O)c1cccc(C(=O)O)c1 358.4, Br-H in Br 364.7
Formed: C-Br in O=C(O)c1cccc(C(=O)OCBr)c1 283.2, C-H in NC=O 392.6
ΔH = 723.1 - 675.8 = 47.3 kJ/mol

CC(=O)ON1CCOC(Br)C1 + [H][H] → CC=O + ON1CCOC(Br)C1
Broken: C-O in CC(=O)ON1CCOC(Br)C1 280.1, H-H in [H][H] 435.4
Formed: C-H in CC=O 372.9, O-H in ON1CCOC(Br)C1 309.0
ΔH = 715.5 - 681.9 = 33.6 kJ/mol

FC(F)(F)c1ccc(C=S)cc1 + ClCl → FC(F)(F)c1ccc(C=S)cc1Cl + Cl
Broken: C-H in FC(F)(F)c1ccc(C=S)cc1 477.6, Cl-Cl in ClCl 242.0
Formed: C-Cl in FC(F)(F)c1ccc(C=S)cc1Cl 395.5, H-Cl in Cl 431.1
ΔH = 719.6 - 826.6 = -107.0 kJ/mol

CC(C)(C)C(O)C(=O)OCBr + C → COCBr + CC(C)(C)C(O)C=O
Broken: O-C in CC(C)(C)C(O)C(=O)OCBr 404.3, C-H in C 438.0
Formed: O-C in COCBr 353.0, C-H in CC(C)(C)C(O)C=O 379.1
ΔH = 842.3 - 732.1 = 110.2 kJ/mol